Computed bond strengths (gas phase, 298.15 K, from a machine-learned potential, ±0.02 eV):

CC(C)(C)C1COC(Cl)C1

bond	radicals formed	bond dissociation enthalpy (eV)
C-C	[CH3] + C[C](C)C1COC(Cl)C1	3.756
C-C	C[C](C)C + ClC1C[CH]CO1	3.650
C-Cl	CC(C)(C)C1C[CH]OC1 + [Cl]	3.657
C-H	[CH2]C(C)(C)C1COC(Cl)C1 + [H]	4.431
C-H	CC(C)(C)[C]1COC(Cl)C1 + [H]	4.159
C-H	CC(C)(C)C1[CH]OC(Cl)C1 + [H]	4.142
C-H	CC(C)(C)C1CO[C](Cl)C1 + [H]	4.191
C-H	CC(C)(C)C1[CH]C(Cl)OC1 + [H]	4.202

CC(C)(C)C1COC(F)C1

bond	radicals formed	bond dissociation enthalpy (eV)
C-C	[CH3] + C[C](C)C1COC(F)C1	3.767
C-C	C[C](C)C + FC1C[CH]CO1	3.644
C-F	CC(C)(C)C1C[CH]OC1 + [F]	5.121
C-H	[CH2]C(C)(C)C1COC(F)C1 + [H]	4.440
C-H	CC(C)(C)[C]1COC(F)C1 + [H]	4.169
C-H	CC(C)(C)C1[CH]OC(F)C1 + [H]	4.145
C-H	CC(C)(C)C1CO[C](F)C1 + [H]	4.355
C-H	CC(C)(C)C1[CH]C(F)OC1 + [H]	4.294

CC(C)(C)C1COC(P(=O)(O)O)C1

bond	radicals formed	bond dissociation enthalpy (eV)
C-C	[CH3] + C[C](C)C1COC(P(=O)(O)O)C1	3.756
C-C	C[C](C)C + O=P(O)(O)C1C[CH]CO1	3.679
C-P	CC(C)(C)C1C[CH]OC1 + O=[P](O)O	3.676
O-P	CC(C)(C)C1COC([P](=O)O)C1 + [OH]	5.241
C-H	[CH2]C(C)(C)C1COC(P(=O)(O)O)C1 + [H]	4.435
C-H	CC(C)(C)[C]1COC(P(=O)(O)O)C1 + [H]	4.164
C-H	CC(C)(C)C1[CH]OC(P(=O)(O)O)C1 + [H]	4.113
C-H	CC(C)(C)C1CO[C](P(=O)(O)O)C1 + [H]	3.938
O-H	CC(C)(C)C1COC(P([O])(=O)O)C1 + [H]	5.009
C-H	CC(C)(C)C1[CH]C(P(=O)(O)O)OC1 + [H]	4.220

CC(C)(C)C1COC([N+](=O)[O-])C1

bond	radicals formed	bond dissociation enthalpy (eV)
C-C	[CH3] + C[C](C)C1COC([N+](=O)[O-])C1	3.775
C-C	C[C](C)C + O=[N+]([O-])C1C[CH]CO1	3.665
C-H	[CH2]C(C)(C)C1COC([N+](=O)[O-])C1 + [H]	4.462
C-H	CC(C)(C)[C]1COC([N+](=O)[O-])C1 + [H]	4.166
C-H	CC(C)(C)C1[CH]OC([N+](=O)[O-])C1 + [H]	4.159
C-H	CC(C)(C)C1CO[C]([N+](=O)[O-])C1 + [H]	3.976
C-H	CC(C)(C)C1[CH]C([N+](=O)[O-])OC1 + [H]	4.247
C-N	CC(C)(C)C1C[CH]OC1 + O=[N+][O-]	2.637